# Enthalpies of homolysis, computed (isolated molecules, 298.15 K, ±0.02 eV)

## CN(C)c1ccc2cccc([N+](=O)[O-])c2c1

| bond | radicals formed | enthalpy of homolysis (eV) |
| --- | --- | --- |
| C-H | CN(C)c1ccc2cc[c]c([N+](=O)[O-])c2c1 + hydrogen atom ([H]) | 4.968 |
| C-H | CN(C)c1ccc2c[c]cc([N+](=O)[O-])c2c1 + hydrogen atom ([H]) | 4.941 |
| C-H | CN(C)c1ccc2[c]ccc([N+](=O)[O-])c2c1 + hydrogen atom ([H]) | 4.909 |
| C-H | CN(C)c1c[c]c2cccc([N+](=O)[O-])c2c1 + hydrogen atom ([H]) | 4.903 |
| C-H | CN(C)c1[c]cc2cccc([N+](=O)[O-])c2c1 + hydrogen atom ([H]) | 4.816 |
| C-H | CN(C)c1[c]c2c([N+](=O)[O-])cccc2cc1 + hydrogen atom ([H]) | 4.793 |
| C-N | C[N]C + O=[N+]([O-])c1cccc2cc[c]cc12 | 4.188 |
| C-H | [CH2]N(C)c1ccc2cccc([N+](=O)[O-])c2c1 + hydrogen atom ([H]) | 3.901 |
| C-N | CN(C)c1ccc2ccc[c]c2c1 + O=[N+][O-] | 3.104 |
| C-N | methyl radical ([CH3]) + C[N]c1ccc2cccc([N+](=O)[O-])c2c1 | 3.054 |

## COP(=O)(O)OCC(=O)O

| bond | radicals formed | enthalpy of homolysis (eV) |
| --- | --- | --- |
| O-P | CO[P](=O)OCC(=O)O + hydroxyl radical ([OH]) | 5.538 |
| O-H | COP([O])(=O)OCC(=O)O + hydrogen atom ([H]) | 5.153 |
| O-P | CO[P](=O)O + [O]CC(=O)O | 5.061 |
| O-P | methoxy radical (C[O]) + O=C(O)CO[P](=O)O | 4.982 |
| O-H | COP(=O)(O)OCC([O])=O + hydrogen atom ([H]) | 4.941 |
| C-O | COP(=O)(O)OC[C]=O + hydroxyl radical ([OH]) | 4.833 |
| C-H | [CH2]OP(=O)(O)OCC(=O)O + hydrogen atom ([H]) | 4.372 |
| C-O | methyl radical ([CH3]) + [O]P(=O)(O)OCC(=O)O | 4.062 |
| C-C | [CH2]OP(=O)(O)OC + O=[C]O | 4.059 |
| C-H | COP(=O)(O)O[CH]C(=O)O + hydrogen atom ([H]) | 4.032 |
| C-O | COP([O])(=O)O + [CH2]C(=O)O | 3.858 |